# Electron affinities of radicals (calculated, isolated molecules, 298.15 K, ±0.5 kcal/mol)

radical: anion; electron affinity (kcal/mol)
[NH]c1cocc1Cl: [NH-]c1cocc1Cl; 33.4
[NH]c1cocc1O: [NH-]c1cocc1O; 34.5
[NH]c1cocc1S: [NH-]c1cocc1S; 36.5
Nc1cocc1[O]: Nc1cocc1[O-]; 41.6
[NH]c1cocc1[N+](=O)[O-]: [NH-]c1cocc1[N+](=O)[O-]; 46.7
Nc1cocc1[S]: Nc1cocc1[S-]; 51.5
O=C(O)c1cocc1[S]: O=C(O)c1cocc1[S-]; 72.1
[O]C(=O)c1cocc1Cc1ccccc1: O=C([O-])c1cocc1Cc1ccccc1; 86.9
[O]C(=O)c1cocc1Cl: O=C([O-])c1cocc1Cl; 87.0
[O]C(=O)c1cocc1C(F)(F)F: O=C([O-])c1cocc1C(F)(F)F; 90.6